**Computed conformers (isolated molecules, atoms numbered as in the SMILES, hydrogens last, ±0.004 eV)**

**c1ccc([C@H]2C[C@H]2[C@@H]2CO2)cc1**

| conformer | shape | relative energy (eV) |
| --- | --- | --- |
| 1 | C3-C4-C5-C6 -133°; C6-C7-C8-C9 -124° | 0.000 |
| 2 | C3-C4-C5-C6 -145°; C6-C7-C8-C9 9° | 0.047 |

**c1ccc([C@H]2C[C@@H]2[C@H]2CO2)cc1**

| conformer | shape | relative energy (eV) |
| --- | --- | --- |
| 1 | C3-C4-C5-C6 -134°; C6-C7-C8-C9 -116° | 0.000 |
| 2 | C3-C4-C5-C6 -132°; C6-C7-C8-C9 125° | 0.022 |
| 3 | C3-C4-C5-C6 -125°; C6-C7-C8-C9 -11° | 0.066 |
| 4 | C3-C4-C5-C6 -113°; C6-C7-C8-C9 -10° | 0.068 |

**c1ccc([C@H]2C[C@@H]2[C@@H]2CO2)cc1**

| conformer | shape | relative energy (eV) |
| --- | --- | --- |
| 1 | C3-C4-C5-C6 54°; C6-C7-C8-C9 46° | 0.000 |
| 2 | C3-C4-C5-C6 48°; C6-C7-C8-C9 166° | 0.034 |
| 3 | C3-C4-C5-C6 -139°; C6-C7-C8-C9 -62° | 0.045 |

**c1ccc([C@@H]2C[C@@H]2c2ccccc2)cc1**

| conformer | shape | relative energy (eV) |
| --- | --- | --- |
| 1 | C3-C4-C5-C6 -42°; C6-C7-C8-C9 -22° | 0.000 |
| 2 | C3-C4-C5-C6 -163°; C6-C7-C8-C9 -140° | 0.000 |

**c1ccc([C@H]2C[C@H]2c2cccs2)cc1**

| conformer | shape | relative energy (eV) |
| --- | --- | --- |
| 1 | C3-C4-C5-C6 -143°; C6-C7-C8-C9 1° | 0.000 |
| 2 | C3-C4-C5-C6 -159°; C6-C7-C8-C9 -17° | 0.003 |

**c1ccc([C@H]2C[C@@H]2c2cccs2)cc1**

| conformer | shape | relative energy (eV) |
| --- | --- | --- |
| 1 | C3-C4-C5-C6 48°; C6-C7-C8-C9 23° | 0.000 |
| 2 | C3-C4-C5-C6 -157°; C6-C7-C8-C9 -14° | 0.006 |
| 3 | C3-C4-C5-C6 -134°; C6-C7-C8-C9 -103° | 0.007 |